Deprotonation enthalpies (computed, isolated molecules, 298.15 K, from a machine-learned potential, ±2 kJ/mol)

Nc1ccc(C=CC=Cc2ccco2)cc1

ion formed	atom	deprotonation enthalpy (kJ/mol)
[NH-]c1ccc(C=CC=Cc2ccco2)cc1	N	1476.5

O=C(O)C=CC=Cc1cccs1

ion formed	atom	deprotonation enthalpy (kJ/mol)
O=C([O-])C=CC=Cc1cccs1	O	1428.3

O=C(O)CC=CC=Cc1ccc([N+](=O)[O-])cc1

ion formed	atom	deprotonation enthalpy (kJ/mol)
O=C(O)[CH-]C=CC=Cc1ccc([N+](=O)[O-])cc1	C	1369.3
O=C([O-])CC=CC=Cc1ccc([N+](=O)[O-])cc1	O	1398.0

O=CC=CC=CCCO

ion formed	atom	deprotonation enthalpy (kJ/mol)
O=CC=CC=CCC[O-]	O	1518.6

OCC=CC=COC(F)(F)F

ion formed	atom	deprotonation enthalpy (kJ/mol)
[O-]CC=CC=COC(F)(F)F	O	1532.4